## Bond dissociation enthalpy by substituent, calculated (isolated molecules, 298.15 K, from a machine-learned potential, ±2 kJ/mol)

| substituent | molecule | product | bond dissociation enthalpy (kJ/mol) |
| --- | --- | --- | --- |
| H | 2-cyanomethylpyridine, N#CCc1ccccn1 | N#CCc1ccc[c]n1 + [H] | 450.9 |
| ethyl | CCc1cccnc1CC#N | CCc1cc[c]nc1CC#N + [H] | 452.0 |
| aminomethyl | N#CCc1ncccc1CN | N#CCc1n[c]ccc1CN + [H] | 452.4 |
| cyclopropyl | N#CCc1ncccc1C1CC1 | N#CCc1n[c]ccc1C1CC1 + [H] | 452.7 |
| methyl | Cc1cccnc1CC#N | Cc1cc[c]nc1CC#N + [H] | 453.1 |